# Reaction thermochemistry, calculated (isolated molecules, 298.15 K, ±3 kJ/mol)

reaction: type; reaction enthalpy (kJ/mol); Gibbs energy of reaction (kJ/mol); log10 K
N#CC1CCSCN1 + ClCl (chlorine) -> N#CC1CC(Cl)SCN1 + Cl (hydrogen chloride): chlorination of a saturated carbon; -121.1; -118.9; 20.8
N#CC1CCSCN1 + OO (hydrogen peroxide) -> N#CC1CCS(=O)CN1 + O (water): oxidation of the sulfur atom with hydrogen peroxide; -216.9; -211.6; 37.1
N#CC1CCSCN1 + C (methane) -> C#N (hydrogen cyanide) + CC1CCSCN1: exchange of groups with methane; 22.3; 20.7; -3.6
N#CC1CCSCN1 + O (water) -> NC(=O)C1CCSCN1: addition of water to the C≡N bond; -90.9; -43.5; 7.6
N#CC1CCSCN1 + ClCl (chlorine) -> N#CC1(Cl)CCSCN1 + Cl (hydrogen chloride): chlorination of a saturated carbon; -120.1; -117.3; 20.6